**Conformers of CC[C@@H](CCc1cn(C)nn1)C[C@@]12CC[C@@H]1C2 (computed, gas phase, atoms numbered as in the SMILES, hydrogens last, ±0.1 kcal/mol)**

conformer: shape | relative energy (kcal/mol)
- 1: C1-C2-C3-C4 57°; C2-C3-C4-C5 60°; C3-C4-C5-C6 172°; C4-C5-C6-C7 110°; C2-C3-C12-C13 -180° | 0.00
- 2: C1-C2-C3-C4 -63°; C2-C3-C4-C5 -169°; C3-C4-C5-C6 55°; C4-C5-C6-C7 83°; C2-C3-C12-C13 59° | 0.74
- 3: C1-C2-C3-C4 169°; C2-C3-C4-C5 -64°; C3-C4-C5-C6 -57°; C4-C5-C6-C7 -85°; C2-C3-C12-C13 174° | 0.84
- 4: C1-C2-C3-C4 174°; C2-C3-C4-C5 -64°; C3-C4-C5-C6 -169°; C4-C5-C6-C7 -113°; C2-C3-C12-C13 180° | 0.98
- 5: C1-C2-C3-C4 57°; C2-C3-C4-C5 47°; C3-C4-C5-C6 67°; C4-C5-C6-C7 81°; C2-C3-C12-C13 171° | 1.47